**Conformers of Clc1ccc(-c2ccc(C3CCC3)s2)cc1 (calculated, isolated molecules, atoms numbered as in the SMILES, hydrogens last, ±0.4 kJ/mol)**

conformer: shape | energy above the lowest (kJ/mol)
1: C4-C5-C6-C7 -153°; C8-C9-C10-C11 -117° | 0.00
2: C4-C5-C6-C7 -26°; C8-C9-C10-C11 -11° | 1.66
3: C4-C5-C6-C7 -151°; C8-C9-C10-C11 -104° | 1.82
4: C4-C5-C6-C7 -153°; C8-C9-C10-C11 -61° | 2.60